**Bonds broken and formed, calculated (gas phase, 298.15 K, bond dissociation enthalpies in kJ/mol, machine-learned potential, ±2 kJ/mol)**

CC(=O)c1cocc1F + hydrogen ([H][H]) -> acetaldehyde (CC=O) + Fc1ccoc1: ΔH -3.3 kJ/mol
  broken: C-C in CC(=O)c1cocc1F 442.6, H-H in hydrogen ([H][H]) 435.4
  formed: C-H in acetaldehyde (CC=O) 372.9, C-H in Fc1ccoc1 508.4

C[Si](C)(C)NC(=O)NC(=O)O + hydrogen chloride (Cl) -> C[Si](C)(C)NC(=O)NCl + formic acid (O=CO): ΔH 205.3 kJ/mol
  broken: N-C in C[Si](C)(C)NC(=O)NC(=O)O 448.4, Cl-H in hydrogen chloride (Cl) 431.1
  formed: N-Cl in C[Si](C)(C)NC(=O)NCl 262.6, C-H in formic acid (O=CO) 411.6

C#CCCC(=O)OC(C)C + hydrogen peroxide (OO) -> C#CCCC(=O)O + CC(C)OO: ΔH -13.1 kJ/mol
  broken: C-O in C#CCCC(=O)OC(C)C 425.5, O-O in hydrogen peroxide (OO) 209.5
  formed: C-O in C#CCCC(=O)O 458.2, O-O in CC(C)OO 189.9